Ring cut from zinc oxide, Zn18O18, heated, 1.5 ps at each temperature, calculated:

| temperature (K) | bonds left from before heating | pieces | outcome |
| --- | --- | --- | --- |
| 300 | 100% | 1 | holds its shape |
| 700 | 97% | 1 | bends but holds |
| 1100 | 95% | 1 | holds its shape |
| 1600 | 92% | 1 | bends but holds |
| 2200 | 87% | 1 | bends but holds |

Relaxed (Å):
O -8.62 3.15 1.49
Zn -8.13 -1.66 1.26
Zn -8.52 1.44 1.83
Zn -7.35 4.35 1.46
O -6.58 -6.24 1.06
O -7.76 -3.05 0.28
O -8.51 -0.26 2.24
O -6.18 5.65 1.42
Zn -4.96 -6.85 1.33
Zn -7.13 -4.62 0.72
Zn -4.47 5.60 1.11
O -3.41 -7.55 1.71
O -2.73 5.61 0.84
Zn -1.94 -7.63 0.78
Zn -1.61 5.08 -0.57
O -0.47 -7.71 -0.17
O -1.25 4.46 -2.25
Zn 1.20 -7.88 0.34
Zn 0.50 4.39 -2.17
Zn -1.20 5.91 2.09
O 2.88 -8.12 0.72
O -0.05 5.39 0.64
Zn 4.06 -7.00 1.37
Zn 1.69 4.99 0.39
O 5.24 -5.93 2.09
O 2.16 4.56 -1.54
Zn 6.65 -5.15 1.42
Zn 3.84 3.79 -1.31
O 8.09 -4.39 0.79
O 8.20 1.91 -0.50
O 5.22 2.92 -2.01
O 3.43 4.42 0.54
Zn 8.60 -2.72 0.85
Zn 8.65 0.37 0.18
Zn 6.68 2.41 -1.20
O 9.24 -1.10 0.93